**Enthalpies of homolysis (calculated, isolated molecules, 298.15 K)**

C[SiH3] (±1.4 kJ/mol)

{"bond": "C-Si", "radicals_formed": "[CH3] + [SiH3]", "enthalpy_of_homolysis_kj_per_mol": 372}
{"bond": "Si-H", "radicals_formed": "C[SiH2] + [H]", "enthalpy_of_homolysis_kj_per_mol": 388}
{"bond": "C-H", "radicals_formed": "[CH2][SiH3] + [H]", "enthalpy_of_homolysis_kj_per_mol": 425}

CC(Cl)=C=O (±1.7 kJ/mol)

{"bond": "C-Cl", "radicals_formed": "C[C]=C=O + [Cl]", "enthalpy_of_homolysis_kj_per_mol": 325}
{"bond": "C-H", "radicals_formed": "[CH2]C(Cl)=C=O + [H]", "enthalpy_of_homolysis_kj_per_mol": 379}
{"bond": "C-C", "radicals_formed": "[CH3] + O=C=[C]Cl", "enthalpy_of_homolysis_kj_per_mol": 382}

FC(F)(F)C1NCC1CSC1CCCc2nonc2C1 (±3 kJ/mol)

{"bond": "C-S", "radicals_formed": "FC(F)(F)C1NCC1C[S] + [CH]1CCCc2nonc2C1", "enthalpy_of_homolysis_kj_per_mol": 297}
{"bond": "C-S", "radicals_formed": "[CH2]C1CNC1C(F)(F)F + [S]C1CCCc2nonc2C1", "enthalpy_of_homolysis_kj_per_mol": 308}
{"bond": "C-C", "radicals_formed": "FC(F)(F)C1[CH]CN1 + [CH2]SC1CCCc2nonc2C1", "enthalpy_of_homolysis_kj_per_mol": 353}
{"bond": "C-H", "radicals_formed": "FC(F)(F)C1NCC1CS[C]1CCCc2nonc2C1 + [H]", "enthalpy_of_homolysis_kj_per_mol": 375}
{"bond": "C-H", "radicals_formed": "FC(F)(F)C1NCC1[CH]SC1CCCc2nonc2C1 + [H]", "enthalpy_of_homolysis_kj_per_mol": 383}
{"bond": "C-H", "radicals_formed": "FC(F)(F)C1NCC1CSC1CC[CH]c2nonc2C1 + [H]", "enthalpy_of_homolysis_kj_per_mol": 390}
{"bond": "C-H", "radicals_formed": "FC(F)(F)C1NCC1CSC1[CH]c2nonc2CCC1 + [H]", "enthalpy_of_homolysis_kj_per_mol": 393}
{"bond": "C-C", "radicals_formed": "F[C](F)F + [CH]1NCC1CSC1CCCc2nonc2C1", "enthalpy_of_homolysis_kj_per_mol": 397}
{"bond": "C-H", "radicals_formed": "FC(F)(F)[C]1NCC1CSC1CCCc2nonc2C1 + [H]", "enthalpy_of_homolysis_kj_per_mol": 398}
{"bond": "N-H", "radicals_formed": "FC(F)(F)C1[N]CC1CSC1CCCc2nonc2C1 + [H]", "enthalpy_of_homolysis_kj_per_mol": 402}
{"bond": "C-H", "radicals_formed": "FC(F)(F)C1N[CH]C1CSC1CCCc2nonc2C1 + [H]", "enthalpy_of_homolysis_kj_per_mol": 408}
{"bond": "C-H", "radicals_formed": "FC(F)(F)C1NCC1CSC1[CH]CCc2nonc2C1 + [H]", "enthalpy_of_homolysis_kj_per_mol": 411}
{"bond": "C-H", "radicals_formed": "FC(F)(F)C1NCC1CSC1C[CH]Cc2nonc2C1 + [H]", "enthalpy_of_homolysis_kj_per_mol": 414}
{"bond": "C-H", "radicals_formed": "FC(F)(F)C1NC[C]1CSC1CCCc2nonc2C1 + [H]", "enthalpy_of_homolysis_kj_per_mol": 416}
{"bond": "C-F", "radicals_formed": "[F] + F[C](F)C1NCC1CSC1CCCc2nonc2C1", "enthalpy_of_homolysis_kj_per_mol": 531}

CCOC=O (±1.7 kJ/mol)

{"bond": "C-C", "radicals_formed": "[CH3] + [CH2]OC=O", "enthalpy_of_homolysis_kj_per_mol": 379}
{"bond": "C-O", "radicals_formed": "[CH2]C + [O]C=O", "enthalpy_of_homolysis_kj_per_mol": 385}
{"bond": "C-H", "radicals_formed": "C[CH]OC=O + [H]", "enthalpy_of_homolysis_kj_per_mol": 410}
{"bond": "C-H", "radicals_formed": "CCO[C]=O + [H]", "enthalpy_of_homolysis_kj_per_mol": 414}
{"bond": "C-O", "radicals_formed": "CC[O] + [CH]=O", "enthalpy_of_homolysis_kj_per_mol": 419}
{"bond": "C-H", "radicals_formed": "[CH2]COC=O + [H]", "enthalpy_of_homolysis_kj_per_mol": 431}

Cc1ccc(C2C=C(N(C)C)C2)cc1 (±2 kJ/mol)

{"bond": "C-N", "radicals_formed": "C[N]C1=CC(c2ccc(C)cc2)C1 + [CH3]", "enthalpy_of_homolysis_kj_per_mol": 288}
{"bond": "C-H", "radicals_formed": "Cc1ccc([C]2C=C(N(C)C)C2)cc1 + [H]", "enthalpy_of_homolysis_kj_per_mol": 336}
{"bond": "C-H", "radicals_formed": "[CH2]c1ccc(C2C=C(N(C)C)C2)cc1 + [H]", "enthalpy_of_homolysis_kj_per_mol": 372}
{"bond": "C-H", "radicals_formed": "[CH2]N(C)C1=CC(c2ccc(C)cc2)C1 + [H]", "enthalpy_of_homolysis_kj_per_mol": 381}
{"bond": "C-H", "radicals_formed": "Cc1ccc(C2[CH]C(N(C)C)=C2)cc1 + [H]", "enthalpy_of_homolysis_kj_per_mol": 385}
{"bond": "C-C", "radicals_formed": "Cc1cc[c]cc1 + CN(C)C1=C[CH]C1", "enthalpy_of_homolysis_kj_per_mol": 399}
{"bond": "C-N", "radicals_formed": "Cc1ccc(C2C=[C]C2)cc1 + C[N]C", "enthalpy_of_homolysis_kj_per_mol": 422}
{"bond": "C-C", "radicals_formed": "[CH3] + CN(C)C1=CC(c2cc[c]cc2)C1", "enthalpy_of_homolysis_kj_per_mol": 431}
{"bond": "C-H", "radicals_formed": "Cc1[c]cc(C2C=C(N(C)C)C2)cc1 + [H]", "enthalpy_of_homolysis_kj_per_mol": 469}
{"bond": "C-H", "radicals_formed": "Cc1c[c]c(C2C=C(N(C)C)C2)cc1 + [H]", "enthalpy_of_homolysis_kj_per_mol": 470}
{"bond": "C-H", "radicals_formed": "Cc1ccc(C2[C]=C(N(C)C)C2)cc1 + [H]", "enthalpy_of_homolysis_kj_per_mol": 474}

CC(=O)c1csc(CO)n1 (±2 kJ/mol)

{"bond": "C-H", "radicals_formed": "CC(=O)c1csc([CH]O)n1 + [H]", "enthalpy_of_homolysis_kj_per_mol": 332}
{"bond": "C-O", "radicals_formed": "[CH2]c1nc(C(C)=O)cs1 + [OH]", "enthalpy_of_homolysis_kj_per_mol": 338}
{"bond": "C-C", "radicals_formed": "[CH3] + O=[C]c1csc(CO)n1", "enthalpy_of_homolysis_kj_per_mol": 368}
{"bond": "C-H", "radicals_formed": "[CH2]C(=O)c1csc(CO)n1 + [H]", "enthalpy_of_homolysis_kj_per_mol": 401}
{"bond": "C-C", "radicals_formed": "CC(=O)c1cs[c]n1 + [CH2]O", "enthalpy_of_homolysis_kj_per_mol": 420}
{"bond": "C-C", "radicals_formed": "C[C]=O + OCc1n[c]cs1", "enthalpy_of_homolysis_kj_per_mol": 423}
{"bond": "O-H", "radicals_formed": "CC(=O)c1csc(C[O])n1 + [H]", "enthalpy_of_homolysis_kj_per_mol": 442}
{"bond": "C-H", "radicals_formed": "CC(=O)c1[c]sc(CO)n1 + [H]", "enthalpy_of_homolysis_kj_per_mol": 503}

O=[N+]([O-])N1CCC(CO)CC1 (±2 kJ/mol)

{"bond": "N-N", "radicals_formed": "O=[N+][O-] + OCC1CC[N]CC1", "enthalpy_of_homolysis_kj_per_mol": 205}
{"bond": "C-C", "radicals_formed": "O=[N+]([O-])N1CC[CH]CC1 + [CH2]O", "enthalpy_of_homolysis_kj_per_mol": 360}
{"bond": "C-H", "radicals_formed": "O=[N+]([O-])N1[CH]CC(CO)CC1 + [H]", "enthalpy_of_homolysis_kj_per_mol": 393}
{"bond": "C-O", "radicals_formed": "[CH2]C1CCN([N+](=O)[O-])CC1 + [OH]", "enthalpy_of_homolysis_kj_per_mol": 396}
{"bond": "C-H", "radicals_formed": "O=[N+]([O-])N1CCC([CH]O)CC1 + [H]", "enthalpy_of_homolysis_kj_per_mol": 399}
{"bond": "C-H", "radicals_formed": "O=[N+]([O-])N1CC[C](CO)CC1 + [H]", "enthalpy_of_homolysis_kj_per_mol": 412}
{"bond": "C-H", "radicals_formed": "O=[N+]([O-])N1C[CH]C(CO)CC1 + [H]", "enthalpy_of_homolysis_kj_per_mol": 422}
{"bond": "O-H", "radicals_formed": "[O]CC1CCN([N+](=O)[O-])CC1 + [H]", "enthalpy_of_homolysis_kj_per_mol": 440}